Electron affinities of radicals, computed (isolated molecules, 298.15 K, ±0.5 kcal/mol)

| radical | anion | electron affinity (kcal/mol) |
| --- | --- | --- |
| COc1ccc(CSC(=O)[CH][Si](C)(C)C)cc1 | COc1ccc(CSC(=O)[CH-][Si](C)(C)C)cc1 | 59.4 |
| CCc1nc([O])cs1 | CCc1nc([O-])cs1 | 49.1 |
| [O]B(O)n1cccc1CCO | [O-]B(O)n1cccc1CCO | 98.7 |
| C=CN1CCO[C](C(N)=O)C1 | C=CN1CCO[C-](C(N)=O)C1 | 32.8 |
| C=CN1CCOC(C([NH])=O)C1 | C=CN1CCOC(C([NH-])=O)C1 | 72.3 |
| [C]#Cc1nc(CO)cs1 | [C-]#Cc1nc(CO)cs1 | 85.4 |
| C#Cc1nc(C[O])cs1 | C#Cc1nc(C[O-])cs1 | 54.1 |
| COC[CH]C(=O)C(O)CCO | COC[CH-]C(=O)C(O)CCO | 63.4 |
| COCCC(=O)[C](O)CCO | COCCC(=O)[C-](O)CCO | 37.9 |
| COCCC(=O)C([O])CCO | COCCC(=O)C([O-])CCO | 65.3 |